Vibrations of CCO[C@@]1([Si](C)(C)C)[C@@H](C(=O)N[C@@H]2CCCCN2)SC[C@H]2CS[C@H]21, C17H32N2O2S2Si (calculated, isolated molecules, harmonic):

Harmonic vibrations (cm^-1): 15, 43, 60, 66, 81, 86, 93, 96, 120, 125, 133, 142, 151, 159, 165, 175, 182, 199, 212, 218, 224, 231, 234, 241, 245, 252, 279, 291, 310, 314, 339, 346, 352, 378, 432, 436, 489, 514, 531, 581, 596, 612, 636, 651, 678, 687, 689, 695, 702, 745, 756, 766, 773, 779, 805, 821, 829, 834, 845, 851, 859, 862, 867, 872, 885, 895, 907, 929, 933, 946, 975, 996, 999, 1027, 1038, 1057, 1068, 1077, 1086, 1120, 1139, 1142, 1157, 1173, 1180, 1184, 1192, 1194, 1217, 1222, 1250, 1260, 1271, 1282, 1286, 1292, 1294, 1297, 1303, 1312, 1317, 1334, 1347, 1369, 1370, 1385, 1387, 1392, 1397, 1404, 1427, 1435, 1456, 1458, 1462, 1469, 1471, 1471, 1478, 1480, 1489, 1490, 1490, 1502, 1505, 1507, 1515, 1534, 1568, 1702, 2956, 3017, 3026, 3026, 3030, 3034, 3036, 3040, 3043, 3046, 3052, 3055, 3068, 3078, 3078, 3080, 3083, 3085, 3088, 3097, 3102, 3104, 3108, 3110, 3118, 3123, 3128, 3129, 3132, 3132, 3477, 3535
Zero-point energy: 301.9 kcal/mol
Entropy at 298.15 K (vibrations below 60 cm^-1 counted as 60): 735.7 J/(mol K)
Rotational constants (GHz): 0.294, 0.161, 0.148